Calculated positions (Å), relaxed molecules. Atoms in the order of the SMILES, hydrogens last

28
C9H13NO4Si
C 2.038 -1.648 -0.511
O 1.129 -1.592 0.583
C 0.688 -0.295 0.925
O 1.773 0.545 1.225
C -0.213 -0.499 2.141
Si 0.583 -1.562 3.473
C -0.073 0.352 -0.220
C 0.099 1.694 -0.546
C -0.644 2.267 -1.572
C -1.550 1.477 -2.257
N -2.333 2.077 -3.344
O -2.150 3.259 -3.590
O -3.122 1.355 -3.939
C -1.742 0.136 -1.955
C -0.996 -0.419 -0.928
H 1.571 -1.289 -1.430
H 2.931 -1.059 -0.309
H 2.303 -2.694 -0.626
H 2.199 0.195 2.013
H -1.140 -0.980 1.824
H -0.481 0.481 2.539
H 2.007 -1.180 3.629
H -0.097 -1.305 4.758
H 0.501 -2.997 3.161
H 0.817 2.286 -0.002
H -0.527 3.304 -1.845
H -2.456 -0.443 -2.518
H -1.116 -1.464 -0.677

Bonds of each atom but hydrogen, with their lengths:
C1: O2 1.423, H16 1.092, H17 1.089, H18 1.085
O2: C1 1.423, C3 1.412
C3: O2 1.412, O4 1.405, C5 1.527, C7 1.519
O4: C3 1.405, H19 0.962
C5: C3 1.527, Si6 1.881, H20 1.091, H21 1.091
Si6: C5 1.881, H22 1.483, H23 1.476, H24 1.471
C7: C3 1.519, C8 1.392, C15 1.396
C8: C7 1.392, C9 1.390, H25 1.078
C9: C8 1.390, C10 1.384, H26 1.079
C10: C9 1.384, N11 1.468, C14 1.388
N11: C10 1.468, O12 1.221, O13 1.224
O12: N11 1.221
O13: N11 1.224
C14: C10 1.388, C15 1.385, H27 1.078
C15: C7 1.396, C14 1.385, H28 1.081

Double bond: N11=O12
Aromatic bonds: C7:C8, C7:C15, C8:C9, C9:C10, C10:C14, C14:C15

SMILES: CO[C@](O)(C[SiH3])c1ccc([N+](=O)[O-])cc1

25
C8H14OSSi
C 2.580 1.528 0.365
Si 1.012 0.883 1.142
C -0.075 2.289 1.706
C 1.409 -0.231 2.585
C 0.112 -0.104 -0.160
C 0.542 -0.427 -1.427
C -0.388 -1.204 -2.167
C -1.529 -1.479 -1.462
C -2.718 -2.256 -1.923
O -3.912 -1.486 -1.949
S -1.453 -0.775 0.103
H 3.223 0.712 0.031
H 2.365 2.164 -0.494
H 3.145 2.120 1.087
H -0.309 2.958 0.877
H 0.415 2.873 2.487
H -1.018 1.918 2.109
H 0.499 -0.649 3.017
H 1.934 0.315 3.371
H 2.040 -1.062 2.271
H 1.499 -0.109 -1.818
H -0.228 -1.551 -3.178
H -2.927 -3.086 -1.250
H -2.494 -2.672 -2.910
H -3.721 -0.670 -2.415

Bonds of each atom but hydrogen, with their lengths:
C1: Si2 1.865, H12 1.091, H13 1.090, H14 1.091
Si2: C1 1.865, C3 1.865, C4 1.866, C5 1.865
C3: Si2 1.865, H15 1.091, H16 1.091, H17 1.091
C4: Si2 1.866, H18 1.091, H19 1.092, H20 1.090
C5: Si2 1.865, C6 1.376, S11 1.723
C6: C5 1.376, C7 1.420, H21 1.082
C7: C6 1.420, C8 1.369, H22 1.081
C8: C7 1.369, C9 1.493, S11 1.718
C9: C8 1.493, O10 1.421, H23 1.089, H24 1.094
O10: C9 1.421, H25 0.959
S11: C5 1.723, C8 1.718

Aromatic bonds: C5:C6, C5:S11, C6:C7, C7:C8, C8:S11

SMILES: C[Si](C)(C)c1ccc(CO)s1